Effects of one substituent (computed, isolated molecules, 298.15 K, ±2 kJ/mol):

Bond dissociation enthalpy:

| substituent | molecule | product | bond dissociation enthalpy (kJ/mol) |
| --- | --- | --- | --- |
| propynyl | CC#CC(CN)C(=O)O | CC#C[CH]C(=O)O + [CH2]N | 283 |
| mercapto | NCC(S)C(=O)O | [CH2]N + O=C(O)[CH]S | 286 |
| methylthio | CSC(CN)C(=O)O | CS[CH]C(=O)O + [CH2]N | 293 |
| cyanomethyl | N#CCC(CN)C(=O)O | N#CC[CH]C(=O)O + [CH2]N | 330 |
| H | NCCC(=O)O | [CH2]N + [CH2]C(=O)O | 336 |

| substituent | molecule | product | bond dissociation enthalpy (kJ/mol) |
| --- | --- | --- | --- |
| methylsulfinyl | C#CCCC(O)(O)S(C)=O | C#CC[CH2] + CS(=O)[C](O)O | 371 |
| 2-hydroxyethyl | C#CCCC(O)(O)CCO | C#CC[CH2] + OCC[C](O)O | 373 |
| acetamido | C#CCCC(O)(O)NC(C)=O | C#CC[CH2] + CC(=O)N[C](O)O | 374 |
| bromo | C#CCCC(O)(O)Br | C#CC[CH2] + O[C](O)Br | 376 |
| ethyl | C#CCCC(O)(O)CC | C#CC[CH2] + CC[C](O)O | 378 |

Proton affinity:

| substituent | molecule | product | proton affinity (kJ/mol) |
| --- | --- | --- | --- |
| ethynyl | C#CN1CCOC(C2CC2)C1 | C#C[NH+]1CCOC(C2CC2)C1 | 877 |
| chloro | ClN1CCOC(C2CC2)C1 | Cl[NH+]1CCOC(C2CC2)C1 | 889 |
| bromo | BrN1CCOC(C2CC2)C1 | Br[NH+]1CCOC(C2CC2)C1 | 901 |
| amino | NN1CCOC(C2CC2)C1 | N[NH+]1CCOC(C2CC2)C1 | 932 |
| acetamido | CC(=O)NN1CCOC(C2CC2)C1 | CC(=O)N[NH+]1CCOC(C2CC2)C1 | 935 |